**Proton affinities, computed (isolated molecules, 298.15 K, machine-learned potential, ±0.5 kcal/mol)**

**COC1CCCN1**

| ion formed | atom | proton affinity (kcal/mol) |
| --- | --- | --- |
| COC1CCC[NH2+]1 | N | 225.8 |

**COC1CCCOC2NCSC12**

| ion formed | atom | proton affinity (kcal/mol) |
| --- | --- | --- |
| COC1CCCOC2[NH2+]CSC12 | N | 229.0 |
| COC1CCCOC2NC[SH+]C12 | S | 211.4 |
| C[OH+]C1CCCOC2NCSC21 | O | 206.9 |

**COC1CCCOCC1**

| ion formed | atom | proton affinity (kcal/mol) |
| --- | --- | --- |
| COC1CCC[OH+]CC1 | O | 212.3 |
| C[OH+]C1CCCOCC1 | O | 211.5 |

**COC1CCCOCS1**

| ion formed | atom | proton affinity (kcal/mol) |
| --- | --- | --- |
| COC1CCCOC[SH+]1 | S | 204.4 |
| C[OH+]C1CCCOCS1 | O | 202.5 |

**COC1CCCS1**

| ion formed | atom | proton affinity (kcal/mol) |
| --- | --- | --- |
| COC1CCC[SH+]1 | S | 203.5 |
| C[OH+]C1CCCS1 | O | 197.8 |

**COC1CCCSCC1**

| ion formed | atom | proton affinity (kcal/mol) |
| --- | --- | --- |
| COC1CCC[SH+]CC1 | S | 211.8 |
| C[OH+]C1CCCSCC1 | O | 211.0 |